## Isomers (calculated, gas phase, 298.15 K)

### C10H11ClN2O3 (±0.03 eV)

{"isomer": "CN(C)c1ccc(Cl)c(C(N)=O)c1C(=O)O", "relative_enthalpy_ev": 0.637}
{"isomer": "CN(Cc1ccc(Cl)cc1)C(=O)C[N+](=O)[O-]", "relative_enthalpy_ev": 3.754}
{"isomer": "CO/C(Cc1ccc([N+](=O)[O-])cc1)=N/CCl", "relative_enthalpy_ev": 4.347}
{"isomer": "N[C@@H](C(=O)O)C(=O)NCc1ccc(Cl)cc1", "relative_enthalpy_ev": 0.000}
{"isomer": "NC(=O)[C@@H](Cl)CCc1ccc([N+](=O)[O-])cc1", "relative_enthalpy_ev": 3.014}
{"isomer": "CC(=O)Nc1cc([C@@H](N)C(=O)O)ccc1Cl", "relative_enthalpy_ev": 0.070}
{"isomer": "CN(CCl)C(=O)Cc1ccc([N+](=O)[O-])cc1", "relative_enthalpy_ev": 3.552}
{"isomer": "COC(=O)[C@@H](C)c1ccc(Cl)c(/C=N\\O)n1", "relative_enthalpy_ev": 2.615}
{"isomer": "CCc1cccc(C(=O)O[C@@H](Cl)C(N)=O)n1", "relative_enthalpy_ev": 0.449}
{"isomer": "CC(=O)N[C@@H](Cl)Cc1ccc([N+](=O)[O-])cc1", "relative_enthalpy_ev": 3.153}
{"isomer": "O=C(Cc1ccc([N+](=O)[O-])cc1)NCCCl", "relative_enthalpy_ev": 3.256}
{"isomer": "O=C[C@@H](O)c1cc(NC(=O)C2CC2)c(Cl)[nH]1", "relative_enthalpy_ev": 2.199}

### C14H25N3O2 (±0.013 eV)

{"isomer": "CNC(=O)[C@@H]1C[C@H](/C=N/O)C[C@@H]2CC[C@H](CN)[C@H]2C1", "relative_enthalpy_ev": 0.000}
{"isomer": "CNC(=O)[C@@H]1C[C@@H](/C=N\\O)C[C@H]2CC[C@H](CN)[C@H]2C1", "relative_enthalpy_ev": 0.109}
{"isomer": "CNC(=O)[C@@H]1C[C@@H](/C=N/O)C[C@@H]2CC[C@@H](CN)[C@@H]2C1", "relative_enthalpy_ev": 0.130}
{"isomer": "CNC(=O)[C@@H]1C[C@@H](/C=N/O)C[C@H]2CC[C@H](CN)[C@@H]2C1", "relative_enthalpy_ev": 0.094}

### C11H13NOS (±0.01 eV)

{"isomer": "CS[C@@H](C=O)/C=C\\c1ccc(N)cc1", "relative_enthalpy_ev": 0.032}
{"isomer": "CS[C@@H](C=O)/C=C/c1ccc(N)cc1", "relative_enthalpy_ev": 0.000}

### C10H11F2N (±0.01 eV)

{"isomer": "NCc1cccc(/C=C\\C(F)F)c1", "relative_enthalpy_ev": 0.089}
{"isomer": "NCc1cccc(/C=C/C(F)F)c1", "relative_enthalpy_ev": 0.000}

### C16H21NOS (±0.013 eV)

{"isomer": "O[C@@H]1CC[C@H](/C=N\\c2cccc3c2CCSCC3)C1", "relative_enthalpy_ev": 0.043}
{"isomer": "O[C@@H]1CC[C@H](/C=N/c2cccc3c2CCSCC3)C1", "relative_enthalpy_ev": 0.026}
{"isomer": "O[C@@H]1CC[C@@H](/C=N/c2cccc3c2CCSCC3)C1", "relative_enthalpy_ev": 0.000}
{"isomer": "O[C@@H]1CC[C@@H](/C=N\\c2cccc3c2CCSCC3)C1", "relative_enthalpy_ev": 0.133}

### C11H16FNO4S (±0.012 eV)

{"isomer": "CO[C@@]12CC[C@@]3(F)CCO[C@@H]3[C@@]1([N+](=O)[O-])CCS2", "relative_enthalpy_ev": 0.414}
{"isomer": "CO[C@@]12CC[C@@]3(F)CCO[C@H]3[C@@]1([N+](=O)[O-])CCS2", "relative_enthalpy_ev": 0.302}
{"isomer": "CO[C@@]12CC[C@@]3(F)CCO[C@H]3[C@]1([N+](=O)[O-])CCS2", "relative_enthalpy_ev": 0.000}
{"isomer": "CO[C@@]12CC[C@@]3(F)CCO[C@@H]3[C@]1([N+](=O)[O-])CCS2", "relative_enthalpy_ev": 0.258}

### C16H24N3O2PS (±0.014 eV)

{"isomer": "C#C[C@@H]1CC[C@H](SC)[C@@H](P(C)C)[C@@H](Oc2n[nH]cc2/C=N/O)C1", "relative_enthalpy_ev": 0.065}
{"isomer": "C#C[C@@H]1CC[C@@H](SC)[C@H](P(C)C)[C@H](Oc2n[nH]cc2/C=N\\O)C1", "relative_enthalpy_ev": 0.016}
{"isomer": "C#C[C@@H]1CC[C@H](SC)[C@@H](P(C)C)[C@@H](Oc2n[nH]cc2/C=N\\O)C1", "relative_enthalpy_ev": 0.000}
{"isomer": "C#C[C@@H]1CC[C@@H](SC)[C@@H](P(C)C)[C@H](Oc2n[nH]cc2/C=N/O)C1", "relative_enthalpy_ev": 0.058}

### C9H15NO2S (±0.01 eV)

{"isomer": "C=C(C(=O)OC)[C@@H]1CC[C@H](S)NC1", "relative_enthalpy_ev": 0.048}
{"isomer": "C=C(C(=O)OC)[C@@H]1CC[C@@H](S)NC1", "relative_enthalpy_ev": 0.000}